# Calculated electron affinities of radicals (isolated molecules, 298.15 K, from a machine-learned potential, ±2 kJ/mol)

radical	anion	electron affinity (kJ/mol)
CSCOC(=O)[CH]N(C)C	CSCOC(=O)[CH-]N(C)C	139
c1cc2c(cn1)[N]CCCC2	c1cc2c(cn1)[N-]CCCC2	167
[CH2]C(=O)Nc1ccc(C=C)o1	C=Cc1ccc(NC([CH2-])=O)o1	200
[CH2]S(=O)(=O)c1cc(CC)cc(N(C)C)c1	[CH2-]S(=O)(=O)c1cc(CC)cc(N(C)C)c1	217
C=Cc1cccc(C(=O)[CH]c2ccccc2)c1	C=Cc1cccc(C(=O)[CH-]c2ccccc2)c1	225
C=Cc1ccc([N]C(C)=O)o1	C=Cc1ccc([N-]C(C)=O)o1	233